# Geometry and vibrations of COC(=O)CCC(=O)[S@@](C)=O, C6H10O4S, calculated (isolated molecules, Å, at the energy minimum)

Harmonic vibrations (cm^-1): 28, 48, 67, 91, 150, 158, 174, 198, 214, 235, 252, 319, 342, 374, 409, 505, 517, 575, 665, 683, 727, 852, 940, 959, 975, 985, 1005, 1031, 1077, 1124, 1186, 1198, 1218, 1241, 1266, 1330, 1383, 1410, 1451, 1457, 1463, 1470, 1483, 1498, 1509, 1784, 1789, 3050, 3058, 3068, 3076, 3111, 3125, 3152, 3163, 3166, 3184
Zero-point energy: 4.399 eV
Entropy at 298.15 K (vibrations below 60 cm^-1 counted as 60): 472.7 J/(mol K)
Rotational constants (GHz): 1.985, 0.510, 0.479

21
COC(=O)CCC(=O)[S@@](C)=O C6H10O4S
C 3.1284 -1.3082 0.7220
O -2.5429 1.9499 -1.6170
C -1.7335 0.2269 0.3034
H -0.1095 -2.3276 -1.3252
H -0.6488 -2.2777 0.3420
S -2.4870 1.8626 -0.1382
H 3.7387 -2.1471 1.0339
C -1.0204 2.7553 0.4136
H 2.9806 -0.6123 1.5432
H -0.1599 2.4042 -0.1517
H -1.2147 3.8073 0.2236
O -1.6066 -0.0604 1.4619
O 1.1677 0.2033 -0.1413
H 3.5883 -0.7858 -0.1124
C -1.3707 -0.6349 -0.8730
O 1.8741 -1.8750 0.3222
H -0.8919 2.5714 1.4780
C 0.9673 -0.9856 -0.0924
C -0.3204 -1.6586 -0.4915
H -1.0504 0.0128 -1.6880
H -2.2882 -1.1205 -1.2131